# Calculated enthalpies of isomers of C5H10F3NO2S (gas phase, 298.15 K, from a machine-learned potential, ±0.01 eV)

isomer	ΔH relative to the lowest isomer listed (eV)
C[S@](=O)C[C@H](CN)OC(F)(F)F	0.077
C[S@](=O)C[C@@H](CN)OC(F)(F)F	0.000